# Calculated tautomeric equilibria (isolated molecules, 298.15 K, ±0.013 to 0.04 eV)

| tautomer A | tautomer B | ΔH (A to B) (eV) | ΔG (A to B) (eV) |
| --- | --- | --- | --- |
| CCC(=O)C=O | CC=C(O)C=O | -0.022 | 0.008 |
| COCC(NC=O)C(=O)O | COCC(N=CO)C(=O)O | 0.611 | 0.642 |
| COCC(NC=O)C(=O)O | COCC(NC=O)=C(O)O | 0.746 | 0.784 |
| COCC(NC=O)C(=O)O | COCC(N=CO)=C(O)O | 1.318 | 1.323 |
| O=C(O)C(=O)C1CC1 | O=C(O)C(O)=C1CC1 | 0.765 | 0.761 |
| CC(=O)NCC=CC(=O)CC=O | CC(=O)NCC=CC(=O)C=CO | -0.211 | -0.166 |
| CC(=O)NCC=CC(=O)CC=O | CC(O)=NCC=CC(O)=CC=O | 0.344 | 0.424 |
| CC(=O)NCC=CC(=O)CC=O | C=C(O)NCC=CC(=O)CC=O | 1.089 | 1.109 |
| CC(=O)NCC=CC(=O)CC=O | C=C(O)NCC=CC(O)=CC=O | 0.885 | 0.980 |
| O=C(NC1Oc2cccnc2CC1C(F)F)C1CC1 | OC(NC1Oc2cccnc2CC1C(F)F)=C1CC1 | 1.516 | 1.500 |
| O=C(NC1Oc2cccnc2CC1C(F)F)C1CC1 | OC(=NC1Oc2cccnc2CC1C(F)F)C1CC1 | 0.400 | 0.418 |